## Computed conformers (isolated molecules, atoms numbered as in the SMILES, hydrogens last, from a machine-learned potential, ±0.1 kcal/mol)

### CSC(=O)C(=O)OC(F)(F)F

| conformer | shape | ΔE (kcal/mol) |
| --- | --- | --- |
| 1 | C1-S2-C3-O4 0°; S2-C3-C5-O6 -1°; C3-C5-O7-C8 180°; C5-O7-C8-F9 -61° | 0.00 |
| 2 | C1-S2-C3-O4 -3°; S2-C3-C5-O6 27°; C3-C5-O7-C8 31°; C5-O7-C8-F9 147° | 5.24 |

### COc1cccc(C(=O)NCBr)c1

| conformer | shape | ΔE (kcal/mol) |
| --- | --- | --- |
| 1 | C1-O2-C3-C4 -178°; C6-C7-C8-O9 155°; C7-C8-N10-C11 170°; C8-N10-C11-Br12 -91° | 0.00 |
| 2 | C1-O2-C3-C4 -1°; C6-C7-C8-O9 25°; C7-C8-N10-C11 -171°; C8-N10-C11-Br12 91° | 0.76 |
| 3 | C1-O2-C3-C4 0°; C6-C7-C8-O9 153°; C7-C8-N10-C11 171°; C8-N10-C11-Br12 -92° | 0.89 |
| 4 | C1-O2-C3-C4 179°; C6-C7-C8-O9 -30°; C7-C8-N10-C11 169°; C8-N10-C11-Br12 -93° | 0.99 |

### CC(=O)CC(=C=O)c1ccc(C)cc1

| conformer | shape | ΔE (kcal/mol) |
| --- | --- | --- |
| 1 | C1-C2-C4-C5 41°; C2-C4-C5-C6 -116°; C4-C5-C8-C9 -174° | 0.00 |
| 2 | C1-C2-C4-C5 43°; C2-C4-C5-C6 -117°; C4-C5-C8-C9 7° | 0.02 |
| 3 | C1-C2-C4-C5 164°; C2-C4-C5-C6 106°; C4-C5-C8-C9 -178° | 1.78 |
| 4 | C1-C2-C4-C5 164°; C2-C4-C5-C6 105°; C4-C5-C8-C9 -178° | 1.81 |

### O=[N+]([O-])/C=N/COC(F)(F)F

| conformer | shape | ΔE (kcal/mol) |
| --- | --- | --- |
| 1 | O1-N2-C4-N5 -180°; C4-N5-C6-O7 -1°; N5-C6-O7-C8 101°; C6-O7-C8-F9 -55° | 0.00 |
| 2 | O1-N2-C4-N5 0°; C4-N5-C6-O7 0°; N5-C6-O7-C8 179°; C6-O7-C8-F9 59° | 0.29 |
| 3 | O1-N2-C4-N5 0°; C4-N5-C6-O7 1°; N5-C6-O7-C8 -168°; C6-O7-C8-F9 -57° | 0.32 |

### O=[N+]([O-])/C=N\COC(F)(F)F

| conformer | shape | ΔE (kcal/mol) |
| --- | --- | --- |
| 1 | O1-N2-C4-N5 -2°; C4-N5-C6-O7 180°; N5-C6-O7-C8 92°; C6-O7-C8-F9 66° | 0.00 |
| 2 | O1-N2-C4-N5 -1°; C4-N5-C6-O7 -180°; N5-C6-O7-C8 -177°; C6-O7-C8-F9 61° | 0.54 |
| 3 | O1-N2-C4-N5 -131°; C4-N5-C6-O7 43°; N5-C6-O7-C8 -172°; C6-O7-C8-F9 60° | 3.58 |
| 4 | O1-N2-C4-N5 -137°; C4-N5-C6-O7 44°; N5-C6-O7-C8 143°; C6-O7-C8-F9 -64° | 3.93 |

### C#CCc1cc(B(O)O)on1

| conformer | shape | ΔE (kcal/mol) |
| --- | --- | --- |
| 1 | C2-C3-C4-C5 45°; C5-C6-B7-O8 1°; C6-B7-O8-H16 -180°; C6-B7-O9-H17 0° | 0.00 |
| 2 | C2-C3-C4-C5 -45°; C5-C6-B7-O8 -179°; C6-B7-O8-H16 0°; C6-B7-O9-H17 1° | 2.54 |
| 3 | C2-C3-C4-C5 45°; C5-C6-B7-O8 1°; C6-B7-O8-H16 -180°; C6-B7-O9-H17 180° | 4.88 |